Computed conformers (gas phase, atoms numbered as in the SMILES, hydrogens last, ±0.1 kcal/mol):

OC[C@@]12CC[C@@H]1OC[C@@H](NO)[C@@H]1O[C@H](C(F)(F)F)N[C@H](NO)[C@@H]12:

{"conformer": "1", "shape": "H24-O1-C2-C3 82°; O1-C2-C3-C4 56°; C8-C9-N10-O11 176°; C9-N10-O11-H36 123°; O13-C14-C15-F16 172°; C9 on C12 equatorial; C15 on C14 equatorial; N21 on C20 equatorial; C3 on C23 axial", "relative_energy_kcal_per_mol": 0.00}
{"conformer": "2", "shape": "H24-O1-C2-C3 -97°; O1-C2-C3-C4 -162°; C8-C9-N10-O11 177°; C9-N10-O11-H36 123°; O13-C14-C15-F16 -178°; C9 on C12 equatorial; C15 on C14 equatorial; N21 on C20 equatorial; C3 on C23 axial; hydrogen bond N10-H···O1 2.11 Å", "relative_energy_kcal_per_mol": 1.89}
{"conformer": "3", "shape": "H24-O1-C2-C3 77°; O1-C2-C3-C4 54°; C8-C9-N10-O11 -53°; C9-N10-O11-H36 110°; O13-C14-C15-F16 -69°; C9 on C12 equatorial; C15 on C14 equatorial; N21 on C20 equatorial; C3 on C23 axial", "relative_energy_kcal_per_mol": 2.05}
{"conformer": "4", "shape": "H24-O1-C2-C3 180°; O1-C2-C3-C4 -164°; C8-C9-N10-O11 -180°; C9-N10-O11-H36 124°; O13-C14-C15-F16 -58°; C9 on C12 equatorial; C15 on C14 equatorial; N21 on C20 equatorial; C3 on C23 axial; hydrogen bond N10-H···O1 2.08 Å", "relative_energy_kcal_per_mol": 3.04}
{"conformer": "5", "shape": "H24-O1-C2-C3 79°; O1-C2-C3-C4 -163°; C8-C9-N10-O11 38°; C9-N10-O11-H36 103°; O13-C14-C15-F16 -57°; C9 on C12 equatorial; C15 on C14 equatorial; N21 on C20 equatorial; C3 on C23 axial; hydrogen bond O11-H···O1 2.03 Å", "relative_energy_kcal_per_mol": 5.27}

OC[C@@]12CC[C@@H]1OC[C@H](NO)[C@@H]1O[C@H](C(F)(F)F)N[C@@H](NO)[C@H]12:

{"conformer": "1", "shape": "H24-O1-C2-C3 -177°; O1-C2-C3-C4 59°; C8-C9-N10-O11 56°; C9-N10-O11-H36 128°; O13-C14-C15-F16 -178°; C9 on C12 equatorial; C15 on C14 equatorial; N21 on C20 axial; C3 on C23 equatorial; hydrogen bond N21-H···O1 1.93 Å", "relative_energy_kcal_per_mol": 0.00}
{"conformer": "2", "shape": "H24-O1-C2-C3 160°; O1-C2-C3-C4 178°; C8-C9-N10-O11 57°; C9-N10-O11-H36 126°; O13-C14-C15-F16 167°; hydrogen bond N19-H···O22 2.10 Å; hydrogen bond O22-H···O1 1.88 Å", "relative_energy_kcal_per_mol": 1.33}
{"conformer": "3", "shape": "H24-O1-C2-C3 45°; O1-C2-C3-C4 50°; C8-C9-N10-O11 70°; C9-N10-O11-H36 -125°; O13-C14-C15-F16 -61°", "relative_energy_kcal_per_mol": 2.29}
{"conformer": "4", "shape": "H24-O1-C2-C3 87°; O1-C2-C3-C4 -180°; C8-C9-N10-O11 56°; C9-N10-O11-H36 128°; O13-C14-C15-F16 -178°; C9 on C12 equatorial; C15 on C14 equatorial; N21 on C20 axial; C3 on C23 equatorial", "relative_energy_kcal_per_mol": 2.76}
{"conformer": "5", "shape": "H24-O1-C2-C3 72°; O1-C2-C3-C4 -51°; C8-C9-N10-O11 56°; C9-N10-O11-H36 125°; O13-C14-C15-F16 171°; C9 on C12 equatorial; C15 on C14 equatorial; N21 on C20 axial; C3 on C23 equatorial", "relative_energy_kcal_per_mol": 3.26}

OC[C@@]12CC[C@@H]1OC[C@H](NO)[C@H]1O[C@@H](C(F)(F)F)N[C@@H](NO)[C@@H]12:

{"conformer": "1", "shape": "H24-O1-C2-C3 55°; O1-C2-C3-C4 66°; C8-C9-N10-O11 72°; C9-N10-O11-H36 -129°; O13-C14-C15-F16 56°; C9 on C12 equatorial; C15 on C14 equatorial; N21 on C20 equatorial; C3 on C23 equatorial; hydrogen bond O22-H···O1 2.10 Å", "relative_energy_kcal_per_mol": 0.00}
{"conformer": "2", "shape": "H24-O1-C2-C3 76°; O1-C2-C3-C4 -47°; C8-C9-N10-O11 72°; C9-N10-O11-H36 -129°; O13-C14-C15-F16 176°; C9 on C12 equatorial; C15 on C14 equatorial; N21 on C20 equatorial; C3 on C23 equatorial", "relative_energy_kcal_per_mol": 0.11}
{"conformer": "3", "shape": "H24-O1-C2-C3 75°; O1-C2-C3-C4 -166°; C8-C9-N10-O11 71°; C9-N10-O11-H36 -130°; O13-C14-C15-F16 56°; C9 on C12 equatorial; C15 on C14 equatorial; N21 on C20 equatorial; C3 on C23 equatorial; hydrogen bond O22-H···N19 2.14 Å", "relative_energy_kcal_per_mol": 0.48}
{"conformer": "4", "shape": "H24-O1-C2-C3 170°; O1-C2-C3-C4 -54°; C8-C9-N10-O11 73°; C9-N10-O11-H36 -127°; O13-C14-C15-F16 -53°", "relative_energy_kcal_per_mol": 0.67}
{"conformer": "5", "shape": "H24-O1-C2-C3 82°; O1-C2-C3-C4 50°; C8-C9-N10-O11 149°; C9-N10-O11-H36 59°; O13-C14-C15-F16 -175°; hydrogen bond O11-H···O13 1.99 Å", "relative_energy_kcal_per_mol": 1.62}

CC(=O)NCOC(=O)[C@@]1(Cl)Sc2cn[nH]c21:

{"conformer": "1", "shape": "C1-C2-N4-C5 -171°; C2-N4-C5-O6 87°; N4-C5-O6-C7 68°; C5-O6-C7-O8 1°; O6-C7-C9-Cl10 -62°", "relative_energy_kcal_per_mol": 0.00}
{"conformer": "2", "shape": "C1-C2-N4-C5 173°; C2-N4-C5-O6 -90°; N4-C5-O6-C7 -68°; C5-O6-C7-O8 0°; O6-C7-C9-Cl10 -71°", "relative_energy_kcal_per_mol": 0.28}
{"conformer": "3", "shape": "C1-C2-N4-C5 177°; C2-N4-C5-O6 -89°; N4-C5-O6-C7 -68°; C5-O6-C7-O8 -1°; O6-C7-C9-Cl10 -71°", "relative_energy_kcal_per_mol": 0.32}
{"conformer": "4", "shape": "C1-C2-N4-C5 -172°; C2-N4-C5-O6 81°; N4-C5-O6-C7 68°; C5-O6-C7-O8 1°; O6-C7-C9-Cl10 116°", "relative_energy_kcal_per_mol": 0.48}
{"conformer": "5", "shape": "C1-C2-N4-C5 166°; C2-N4-C5-O6 -67°; N4-C5-O6-C7 137°; C5-O6-C7-O8 20°; O6-C7-C9-Cl10 170°; hydrogen bond N15-H···O3 2.25 Å", "relative_energy_kcal_per_mol": 0.92}

C/N=C(/CS)CCl:

{"conformer": "1", "shape": "N2-C3-C4-S5 107°; C3-C4-S5-H13 -62°; N2-C3-C6-Cl7 95°", "relative_energy_kcal_per_mol": 0.00}
{"conformer": "2", "shape": "N2-C3-C4-S5 -121°; C3-C4-S5-H13 57°; N2-C3-C6-Cl7 68°", "relative_energy_kcal_per_mol": 1.00}
{"conformer": "3", "shape": "N2-C3-C4-S5 115°; C3-C4-S5-H13 92°; N2-C3-C6-Cl7 103°", "relative_energy_kcal_per_mol": 1.47}
{"conformer": "4", "shape": "N2-C3-C4-S5 115°; C3-C4-S5-H13 93°; N2-C3-C6-Cl7 97°", "relative_energy_kcal_per_mol": 1.50}
{"conformer": "5", "shape": "N2-C3-C4-S5 -111°; C3-C4-S5-H13 -66°; N2-C3-C6-Cl7 72°", "relative_energy_kcal_per_mol": 2.61}

CC(=O)/C(CC(N)=O)=N/O:

{"conformer": "1", "shape": "C1-C2-C4-C5 173°; C2-C4-C5-C6 86°; C4-C5-C6-N7 -67°; C5-C6-N7-H16 -2°; C4-N9-O10-H18 180°; hydrogen bond N7-H···O3 2.10 Å", "relative_energy_kcal_per_mol": 0.00}
{"conformer": "2", "shape": "C1-C2-C4-C5 168°; C2-C4-C5-C6 -65°; C4-C5-C6-N7 156°; C5-C6-N7-H16 -174°; C4-N9-O10-H18 -179°", "relative_energy_kcal_per_mol": 1.33}
{"conformer": "3", "shape": "C1-C2-C4-C5 -170°; C2-C4-C5-C6 95°; C4-C5-C6-N7 169°; C5-C6-N7-H16 173°; C4-N9-O10-H18 179°", "relative_energy_kcal_per_mol": 1.44}